Reaction thermochemistry (calculated, gas phase, 298.15 K, ±0.04 eV)

reaction: heat of reaction (eV)
CC(=O)OCNc1cccc(Cl)c1 + ClCl ⇌ O=C(CCl)OCNc1cccc(Cl)c1 + Cl: -0.968
CC(=O)OCNc1cccc(Cl)c1 + ClCl ⇌ CC(=O)OCNc1cccc(Cl)c1Cl + Cl: -1.195
CC(=O)OCNc1cccc(Cl)c1 + C ⇌ CC + O=COCNc1cccc(Cl)c1: 0.453
CC(=O)OCNc1cccc(Cl)c1 + ClCl ⇌ CC(=O)OCNc1cc(Cl)ccc1Cl + Cl: -1.276
CC(=O)OCNc1cccc(Cl)c1 + ClCl ⇌ CC(=O)OC(Cl)Nc1cccc(Cl)c1 + Cl: -1.188
CC(=O)OCNc1cccc(Cl)c1 + O ⇌ CC(=O)O + OCNc1cccc(Cl)c1: 0.211
CC(=O)OCNc1cccc(Cl)c1 + O[N+](=O)[O-] ⇌ CC(=O)OCNc1cc(Cl)cc([N+](=O)[O-])c1 + O: -1.278
CC(=O)OCNc1cccc(Cl)c1 + O[N+](=O)[O-] ⇌ CC(=O)OCNc1ccc([N+](=O)[O-])c(Cl)c1 + O: -1.059
CC(=O)OCNc1cccc(F)c1 + O[N+](=O)[O-] ⇌ CC(=O)OCNc1cc(F)cc([N+](=O)[O-])c1 + O: -1.282
CC(=O)OCNc1cccc(F)c1 + ClCl ⇌ CC(=O)OCNc1cc(F)cc(Cl)c1 + Cl: -1.252
CC(=O)OCNc1cccc(F)c1 + O[N+](=O)[O-] ⇌ CC(=O)OCNc1cc(F)ccc1[N+](=O)[O-] + O: -1.314
CC(=O)OCNc1cccc(F)c1 + ClCl ⇌ CC(=O)OCNc1cccc(F)c1Cl + Cl: -1.179
CC(=O)OCNc1cccc(F)c1 + O ⇌ CC(=O)O + OCNc1cccc(F)c1: 0.207
CC(=O)OCNc1cccc(F)c1 + ClCl ⇌ O=C(CCl)OCNc1cccc(F)c1 + Cl: -0.993
CC(=O)OCNc1cccc(F)c1 + ClCl ⇌ CC(=O)OC(Cl)Nc1cccc(F)c1 + Cl: -1.194
CC(=O)OCNc1cccc(F)c1 + C ⇌ CC + O=COCNc1cccc(F)c1: 0.456
CC(=O)OCNc1cccc(OC(C)=O)c1 + O ⇌ CC(=O)O + CC(=O)Oc1cccc(NCO)c1: 0.224
CC(=O)OCNc1cccc(OC(C)=O)c1 + O[N+](=O)[O-] ⇌ CC(=O)OCNc1cc(OC(C)=O)ccc1[N+](=O)[O-] + O: -1.299
CC(=O)OCNc1cccc(OC(C)=O)c1 + ClCl ⇌ CC(=O)Oc1cccc(NCOC(=O)CCl)c1 + Cl: -0.999
CC(=O)OCNc1cccc(OC(C)=O)c1 + O[N+](=O)[O-] ⇌ CC(=O)OCNc1cccc(OC(C)=O)c1[N+](=O)[O-] + O: -1.126
CC(=O)OCNc1cccc(OC(C)=O)c1 + O ⇌ CC(=O)O + CC(=O)OCNc1cccc(O)c1: -0.076
CC(=O)OCNc1cccc(OC(C)=O)c1 + ClCl ⇌ CC(=O)OCNc1ccc(Cl)c(OC(C)=O)c1 + Cl: -1.194
CC(=O)OCNc1cccc(OC(C)=O)c1 + ClCl ⇌ CC(=O)OCNc1cc(Cl)cc(OC(C)=O)c1 + Cl: -1.259
CC(=O)OCNc1cccc(OC(C)=O)c1 + ClCl ⇌ CC(=O)Oc1cccc(NC(Cl)OC(C)=O)c1 + Cl: -1.177